**Conformers, computed (gas phase, atoms numbered as in the SMILES, hydrogens last, ±0.1 kcal/mol)**

C=CCC(=O)[C@H](O)B(O)O:

| conformer | shape | relative energy (kcal/mol) |
| --- | --- | --- |
| 1 | C1-C2-C3-C4 -116°; C2-C3-C4-O5 -84°; C3-C4-C6-O7 -171°; C4-C6-O7-H17 1°; C4-C6-B8-O9 117°; hydrogen bond O7-H···O5 1.98 Å; hydrogen bond O9-H···O7 2.09 Å | 0.00 |
| 2 | C1-C2-C3-C4 -107°; C2-C3-C4-O5 -93°; C3-C4-C6-O7 15°; C4-C6-O7-H17 83°; C4-C6-B8-O9 -44°; hydrogen bond O9-H···O5 2.13 Å; hydrogen bond O10-H···O7 2.17 Å | 4.48 |
| 3 | C1-C2-C3-C4 104°; C2-C3-C4-O5 -128°; C3-C4-C6-O7 34°; C4-C6-O7-H17 76°; C4-C6-B8-O9 -48°; hydrogen bond O10-H···O7 2.12 Å | 6.40 |

19
C=CCC(=O)[C@H](O)B(O)O conformer 1, 0.00 kcal/mol
C 2.968 -0.327 -0.014
C 1.989 -1.067 0.504
C 0.655 -1.266 -0.160
C -0.418 -0.664 0.714
O -0.906 -1.265 1.651
C -0.835 0.763 0.456
O -1.685 1.212 1.498
B -1.597 0.966 -0.934
O -2.875 1.401 -0.904
O -0.959 0.721 -2.109
H 2.853 0.167 -0.969
H 3.910 -0.207 0.501
H 2.123 -1.552 1.463
H 0.650 -0.800 -1.143
H 0.437 -2.330 -0.256
H 0.092 1.351 0.438
H -1.750 0.461 2.109
H -3.129 1.533 0.018
H -1.522 0.904 -2.865

19
C=CCC(=O)[C@H](O)B(O)O conformer 2, 4.48 kcal/mol
C -0.119 -0.501 -2.370
C -1.107 -0.264 -1.510
C -1.228 0.995 -0.692
C -0.891 0.637 0.737
O -1.748 0.328 1.543
C 0.560 0.511 1.141
O 1.499 1.057 0.218
B 0.913 -1.042 1.369
O 0.073 -1.856 2.041
O 2.086 -1.521 0.902
H -0.066 -1.432 -2.914
H 0.660 0.229 -2.543
H -1.865 -1.017 -1.332
H -0.544 1.749 -1.075
H -2.249 1.369 -0.703
H 0.645 0.989 2.123
H 1.571 2.002 0.361
H -0.743 -1.401 2.277
H 2.555 -0.831 0.426

19
C=CCC(=O)[C@H](O)B(O)O conformer 3, 6.40 kcal/mol
C 1.413 2.140 0.383
C 1.357 0.818 0.228
C 1.018 -0.130 1.341
C -0.401 -0.663 1.232
O -1.178 -0.606 2.157
C -0.835 -1.242 -0.102
O 0.232 -1.905 -0.796
B -1.391 -0.119 -1.093
O -2.301 0.770 -0.637
O -0.966 -0.104 -2.380
H 1.648 2.791 -0.447
H 1.226 2.602 1.343
H 1.544 0.382 -0.746
H 1.701 -0.982 1.317
H 1.099 0.354 2.312
H -1.655 -1.933 0.113
H 0.387 -2.759 -0.388
H -2.577 1.389 -1.316
H -0.322 -0.805 -2.522

C=C[C@H](OC(=O)CC(=O)OC)C1CC1:

| conformer | shape | relative energy (kcal/mol) |
| --- | --- | --- |
| 1 | C1-C2-C3-O4 1°; C2-C3-O4-C5 140°; C3-O4-C5-O6 2°; O4-C5-C7-C8 47°; C5-C7-C8-O9 -126° | 0.00 |
| 2 | C1-C2-C3-O4 -3°; C2-C3-O4-C5 138°; C3-O4-C5-O6 0°; O4-C5-C7-C8 -15°; C5-C7-C8-O9 -89° | 0.10 |
| 3 | C1-C2-C3-O4 -116°; C2-C3-O4-C5 95°; C3-O4-C5-O6 -2°; O4-C5-C7-C8 -72°; C5-C7-C8-O9 -5° | 0.45 |
| 4 | C1-C2-C3-O4 -123°; C2-C3-O4-C5 140°; C3-O4-C5-O6 3°; O4-C5-C7-C8 78°; C5-C7-C8-O9 10° | 0.75 |
| 5 | C1-C2-C3-O4 -114°; C2-C3-O4-C5 87°; C3-O4-C5-O6 4°; O4-C5-C7-C8 -164°; C5-C7-C8-O9 -106° | 1.21 |

CCNC:

| conformer | shape | relative energy (kcal/mol) |
| --- | --- | --- |
| 1 | C1-C2-N3-C4 177° | 0.00 |
| 2 | C1-C2-N3-C4 -74° | 0.73 |

13
CCNC conformer 1, 0.00 kcal/mol
C -1.765 0.525 -0.281
C -0.259 0.587 -0.124
N 0.265 -0.693 0.325
C 1.715 -0.693 0.421
H -2.164 1.488 -0.594
H -2.045 -0.213 -1.034
H -2.231 0.241 0.660
H 0.006 1.334 0.628
H 0.204 0.914 -1.068
H -0.028 -1.412 -0.324
H 2.217 -0.388 -0.507
H 2.065 -1.686 0.694
H 2.021 -0.003 1.206

13
CCNC conformer 2, 0.73 kcal/mol
C -0.095 -1.412 0.698
C 0.696 -0.119 0.616
N -0.153 1.011 0.257
C -0.552 1.004 -1.142
H 0.541 -2.226 1.041
H -0.924 -1.297 1.394
H -0.501 -1.696 -0.272
H 1.528 -0.244 -0.095
H 1.134 0.096 1.591
H 0.348 1.867 0.448
H 0.291 0.869 -1.834
H -1.048 1.943 -1.380
H -1.265 0.202 -1.323